# Bonds broken and formed (calculated, gas phase, 298.15 K, bond dissociation enthalpies in kcal/mol, ±0.6 kcal/mol)

C#CCC(=O)c1cccc(C=C)c1 + ClCl -> Cl + C#CCC(=O)c1cc(C=C)ccc1Cl; broken H-C in C#CCC(=O)c1cccc(C=C)c1 112.7, Cl-Cl in ClCl 57.8; formed H-Cl in Cl 103.0, C-Cl in C#CCC(=O)c1cc(C=C)ccc1Cl 93.0; ΔH 170.5 - 196.0 = -25.5 kcal/mol

COc1coc(CO)n1 + OO -> COO + OCc1nc(O)co1; broken O-C in COc1coc(CO)n1 107.5, O-O in OO 50.1; formed O-O in COO 44.1, C-O in OCc1nc(O)co1 117.8; ΔH 157.6 - 161.9 = -4.3 kcal/mol